**Reaction energies (computed, isolated molecules, 298.15 K, ±0.04 eV)**

| reaction | reaction enthalpy (eV) | ΔG (eV) |
| --- | --- | --- |
| CC(=O)Nc1cc(OC(C)=O)oc1C + O → CC(=O)Nc1cc(O)oc1C + CC(=O)O | -0.097 | -0.177 |
| CC(=O)Nc1cc(OC(C)=O)oc1C + O[N+](=O)[O-] → CC(=O)Nc1c(C)oc(OC(C)=O)c1[N+](=O)[O-] + O | -1.266 | -1.172 |
| CC(=O)Nc1cc(OC(C)=O)oc1C + ClCl → CC(=O)Oc1cc(NC(=O)CCl)c(C)o1 + Cl | -1.140 | -1.094 |
| CC(=O)Nc1cc(OC(C)=O)oc1C + C → CC + CC(=O)Oc1cc(NC=O)c(C)o1 | 0.401 | 0.372 |
| CC(=O)Nc1cc([N+](=O)[O-])oc1C(C)C + ClCl → CC(=O)Nc1cc([N+](=O)[O-])oc1C(C)CCl + Cl | -1.271 | -1.235 |
| CC(=O)Nc1cc([N+](=O)[O-])oc1C(C)C + 3 [H][H] → CC(=O)Nc1cc(N)oc1C(C)C + 2 O | -4.894 | -4.773 |
| CC(=O)Nc1cc([N+](=O)[O-])oc1C(C)C + ClCl → CC(=O)Nc1c(C(C)C)oc([N+](=O)[O-])c1Cl + Cl | -1.063 | -1.038 |
| CC(=O)Nc1cc([N+](=O)[O-])oc1C(C)C + O → CC(=O)O + CC(C)c1oc([N+](=O)[O-])cc1N | 0.116 | 0.040 |
| CC(=O)Nc1oc(C(=O)O)cc1N(C)C + CO → COC(=O)c1cc(N(C)C)c(NC(C)=O)o1 + O | -0.221 | -0.166 |
| CC(=O)Nc1oc(C(=O)O)cc1N(C)C + ClCl → CN(C)c1cc(C(=O)O)oc1NC(=O)CCl + Cl | -1.041 | -1.017 |
| CC(=O)Nc1oc(C(=O)O)cc1N(C)C + O[N+](=O)[O-] → CC(=O)Nc1oc(C(=O)O)c([N+](=O)[O-])c1N(C)C + O | -0.800 | -0.750 |
| CC(=O)Nc1oc(C(=O)O)cc1N(C)C + O → CC(=O)O + CN(C)c1cc(C(=O)O)oc1N | 0.002 | -0.082 |
| CC(=O)Nc1oc(C(C)(C)C)cc1C(F)(F)F + C → CC + CC(C)(C)c1cc(C(F)(F)F)c(NC=O)o1 | 0.336 | 0.323 |
| CC(=O)Nc1oc(C(C)(C)C)cc1C(F)(F)F + ClCl → CC(=O)Nc1oc(C(C)(C)CCl)cc1C(F)(F)F + Cl | -1.262 | -1.194 |
| CC(=O)Nc1oc(C(C)(C)C)cc1C(F)(F)F + C → CC(=O)Nc1oc(C)cc1C(F)(F)F + CC(C)C | 0.230 | 0.169 |
| CC(=O)Nc1oc(C(C)(C)C)cc1C(F)(F)F + ClCl → CC(C)(C)c1cc(C(F)(F)F)c(NC(=O)CCl)o1 + Cl | -1.129 | -1.067 |
| CC(=O)Nc1oc(C(F)(F)F)cc1S(C)(=O)=O + ClCl → CS(=O)(=O)c1cc(C(F)(F)F)oc1NC(=O)CCl + Cl | -1.107 | -1.032 |
| CC(=O)Nc1oc(C(F)(F)F)cc1S(C)(=O)=O + O → CC(=O)O + CS(=O)(=O)c1cc(C(F)(F)F)oc1N | -0.191 | -0.247 |
| CC(=O)Nc1oc(C(F)(F)F)cc1S(C)(=O)=O + ClCl → CC(=O)Nc1oc(C(F)(F)F)cc1S(=O)(=O)CCl + Cl | -1.022 | -0.977 |
| CC(=O)Nc1oc(C(F)(F)F)cc1S(C)(=O)=O + ClCl → CC(=O)Nc1oc(C(F)(F)F)c(Cl)c1S(C)(=O)=O + Cl | -0.981 | -0.951 |
| CC(=O)Nc1oc(C(N)=O)cc1F + O → CC(=O)O + NC(=O)c1cc(F)c(N)o1 | -0.018 | -0.071 |
| CC(=O)Nc1oc(C(N)=O)cc1F + ClCl → NC(=O)c1cc(F)c(NC(=O)CCl)o1 + Cl | -1.123 | -1.061 |
| CC(=O)Nc1oc(C(N)=O)cc1F + O → CC(=O)Nc1oc(C(=O)O)cc1F + N | 0.187 | 0.236 |
| CC(=O)Nc1oc(C(N)=O)cc1F + C → CC + NC(=O)c1cc(F)c(NC=O)o1 | 0.452 | 0.412 |
| CC(=O)Nc1oc(C)cc1CN + ClCl → Cc1cc(CN)c(NC(=O)CCl)o1 + Cl | -1.146 | -1.093 |
| CC(=O)Nc1oc(C)cc1CN + O → CC(=O)O + Cc1cc(CN)c(N)o1 | 0.054 | 0.000 |
| CC(=O)Nc1oc(C)cc1CN + O[N+](=O)[O-] → CC(=O)Nc1oc(C)c([N+](=O)[O-])c1CN + O | -1.202 | -1.150 |
| CC(=O)Nc1oc(C)cc1CN + ClCl → CC(=O)Nc1oc(C)c(Cl)c1CN + Cl | -1.222 | -1.205 |
| CC(=O)Nc1oc(C=O)cc1Br + NO → CC(=O)Nc1oc(C=NO)cc1Br + O | -0.534 | -0.494 |
| CC(=O)Nc1oc(C=O)cc1Br + C#N → CC(=O)Nc1oc(C(O)C#N)cc1Br | -0.332 | 0.097 |
| CC(=O)Nc1oc(C=O)cc1Br + OO → CC(=O)Nc1oc(C(=O)O)cc1Br + O | -3.729 | -3.674 |
| CC(=O)Nc1oc(C=O)cc1Br + ClCl → O=Cc1cc(Br)c(NC(=O)CCl)o1 + Cl | -1.073 | -1.051 |